Conformers (calculated, gas phase, atoms numbered as in the SMILES, hydrogens last, from a machine-learned potential, ±0.1 kcal/mol)

C=C[C@H](C#CC)O/C=C/F

| conformer | shape | energy above the lowest (kcal/mol) |
| --- | --- | --- |
| 1 | C1-C2-C3-C4 -6°; C2-C3-O7-C8 -164°; C3-O7-C8-C9 -5° | 0.00 |
| 2 | C1-C2-C3-C4 -117°; C2-C3-O7-C8 -168°; C3-O7-C8-C9 -4° | 0.33 |
| 3 | C1-C2-C3-C4 -6°; C2-C3-O7-C8 -173°; C3-O7-C8-C9 139° | 0.66 |
| 4 | C1-C2-C3-C4 -13°; C2-C3-O7-C8 66°; C3-O7-C8-C9 2° | 1.20 |
| 5 | C1-C2-C3-C4 135°; C2-C3-O7-C8 75°; C3-O7-C8-C9 164° | 1.52 |

C=C[C@H](C#CC)O/C=C\F

| conformer | shape | energy above the lowest (kcal/mol) |
| --- | --- | --- |
| 1 | C1-C2-C3-C4 -3°; C2-C3-O7-C8 66°; C3-O7-C8-C9 -169° | 0.00 |
| 2 | C1-C2-C3-C4 -7°; C2-C3-O7-C8 -172°; C3-O7-C8-C9 162° | 0.45 |
| 3 | C1-C2-C3-C4 135°; C2-C3-O7-C8 74°; C3-O7-C8-C9 -165° | 0.69 |
| 4 | C1-C2-C3-C4 -8°; C2-C3-O7-C8 -171°; C3-O7-C8-C9 14° | 1.07 |
| 5 | C1-C2-C3-C4 -120°; C2-C3-O7-C8 69°; C3-O7-C8-C9 -156° | 1.15 |

CC#CCC(=O)/C=C(/O)c1cccs1

| conformer | shape | energy above the lowest (kcal/mol) |
| --- | --- | --- |
| 1 | C3-C4-C5-O6 -130°; C4-C5-C7-C8 162°; C7-C8-O9-H21 -167°; C7-C8-C10-C11 39° | 0.00 |
| 2 | C3-C4-C5-O6 -141°; C4-C5-C7-C8 -167°; C7-C8-O9-H21 167°; C7-C8-C10-C11 -40° | 0.14 |
| 3 | C3-C4-C5-O6 130°; C4-C5-C7-C8 163°; C7-C8-O9-H21 -167°; C7-C8-C10-C11 38° | 0.16 |
| 4 | C3-C4-C5-O6 1°; C4-C5-C7-C8 163°; C7-C8-O9-H21 -167°; C7-C8-C10-C11 40° | 0.98 |
| 5 | C3-C4-C5-O6 -116°; C4-C5-C7-C8 25°; C7-C8-O9-H21 5°; C7-C8-C10-C11 -110° | 2.27 |

CC#CCC(=O)/C=C(\O)c1cccs1

| conformer | shape | energy above the lowest (kcal/mol) |
| --- | --- | --- |
| 1 | C3-C4-C5-O6 -169°; C4-C5-C7-C8 178°; C7-C8-O9-H21 0°; C7-C8-C10-C11 180°; hydrogen bond O9-H···O6 1.62 Å | 0.00 |
| 2 | C3-C4-C5-O6 172°; C4-C5-C7-C8 -179°; C7-C8-O9-H21 0°; C7-C8-C10-C11 -3°; hydrogen bond O9-H···O6 1.61 Å | 0.32 |
| 3 | C3-C4-C5-O6 -163°; C4-C5-C7-C8 178°; C7-C8-O9-H21 0°; C7-C8-C10-C11 3°; hydrogen bond O9-H···O6 1.61 Å | 0.35 |
| 4 | C3-C4-C5-O6 -162°; C4-C5-C7-C8 178°; C7-C8-O9-H21 0°; C7-C8-C10-C11 4°; hydrogen bond O9-H···O6 1.61 Å | 0.38 |
| 5 | C3-C4-C5-O6 0°; C4-C5-C7-C8 180°; C7-C8-O9-H21 0°; C7-C8-C10-C11 -179°; hydrogen bond O9-H···O6 1.64 Å | 1.54 |

CC(=O)NCOC(=N)Cc1cccs1

| conformer | shape | energy above the lowest (kcal/mol) |
| --- | --- | --- |
| 1 | C1-C2-N4-C5 167°; C2-N4-C5-O6 -82°; N4-C5-O6-C7 -67°; C5-O6-C7-N8 -6°; O6-C7-C9-C10 -83° | 0.00 |
| 2 | C1-C2-N4-C5 -17°; C2-N4-C5-O6 -74°; N4-C5-O6-C7 -71°; C5-O6-C7-N8 -1°; O6-C7-C9-C10 175° | 0.78 |
| 3 | C1-C2-N4-C5 172°; C2-N4-C5-O6 -86°; N4-C5-O6-C7 178°; C5-O6-C7-N8 3°; O6-C7-C9-C10 -176° | 2.11 |
| 4 | C1-C2-N4-C5 -174°; C2-N4-C5-O6 86°; N4-C5-O6-C7 179°; C5-O6-C7-N8 0°; O6-C7-C9-C10 69° | 3.73 |
| 5 | C1-C2-N4-C5 -15°; C2-N4-C5-O6 -76°; N4-C5-O6-C7 -177°; C5-O6-C7-N8 -4°; O6-C7-C9-C10 -72° | 4.38 |

Cl[C@H](N[C@@]12NCN[C@@H]1N2)n1cnc2ncccc21

| conformer | shape | energy above the lowest (kcal/mol) |
| --- | --- | --- |
| 1 | Cl1-C2-N3-C4 172°; C2-N3-C4-N5 -45°; Cl1-C2-N10-C11 -110° | 0.00 |
| 2 | Cl1-C2-N3-C4 70°; C2-N3-C4-N5 -80°; Cl1-C2-N10-C11 -119° | 2.10 |
| 3 | Cl1-C2-N3-C4 69°; C2-N3-C4-N5 50°; Cl1-C2-N10-C11 -103° | 2.16 |
| 4 | Cl1-C2-N3-C4 165°; C2-N3-C4-N5 -77°; Cl1-C2-N10-C11 -114° | 2.42 |
| 5 | Cl1-C2-N3-C4 153°; C2-N3-C4-N5 55°; Cl1-C2-N10-C11 -126° | 3.08 |